Calculated positions (Å), relaxed molecules. Atoms in the order of the SMILES, hydrogens last

atom x y z
C1 -0.703 1.742 2.607
C2 -0.073 0.998 1.465
O3 1.127 0.801 1.430
C4 -1.002 0.527 0.372
C5 -0.343 0.137 -0.947
C6 0.323 -1.234 -0.960
O7 1.540 -1.299 -0.243
C8 0.595 -1.643 -2.408
O9 -0.281 -1.742 -3.224
O10 1.877 -1.875 -2.686
H11 -1.615 1.245 2.934
H12 -0.984 2.739 2.263
H13 -0.001 1.830 3.429
H14 -1.573 -0.313 0.782
H15 -1.735 1.319 0.206
H16 0.392 0.890 -1.237
H17 -1.109 0.114 -1.721
H18 -0.380 -1.977 -0.566
H19 1.586 -0.534 0.355
H20 2.357 -1.726 -1.853

Bonds of each atom but hydrogen, with their lengths:
C1: C2 1.502, H11 1.089, H12 1.091, H13 1.085
C2: C1 1.502, O3 1.217, C4 1.510
O3: C2 1.217
C4: C2 1.510, C5 1.525, H14 1.095, H15 1.092
C5: C4 1.525, C6 1.524, H16 1.091, H17 1.089
C6: C5 1.524, O7 1.414, C8 1.529, H18 1.096
O7: C6 1.414, H19 0.972
C8: C6 1.529, O9 1.201, O10 1.332
O9: C8 1.201
O10: C8 1.332, H20 0.973

Double bonds: C2=O3, C8=O9

SMILES: CC(=O)CC[C@H](O)C(=O)O


atom x y z
F1 1.045 -2.690 0.187
C2 1.073 -2.023 -0.974
C3 0.602 -0.783 -1.082
C4 0.017 -0.046 0.026
N5 -0.418 1.138 -0.164
C6 -0.992 1.845 0.928
F7 -1.019 1.142 2.124
H8 1.510 -2.601 -1.773
H9 0.652 -0.302 -2.046
H10 -0.032 -0.535 0.996
H11 -2.022 2.098 0.678
H12 -0.417 2.754 1.100

Bonds of each atom but hydrogen, with their lengths:
F1: C2 1.339
C2: F1 1.339, C3 1.331, H8 1.079
C3: C2 1.331, C4 1.454, H9 1.078
C4: C3 1.454, N5 1.276, H10 1.087
N5: C4 1.276, C6 1.422
C6: N5 1.422, F7 1.388, H11 1.090, H12 1.089
F7: C6 1.388

Double bonds: C2=C3, C4=N5

SMILES: F/C=C\C=N\CF


atom x y z
N1 -0.753 3.901 3.509
C2 -0.544 3.033 2.770
C3 -0.288 1.961 1.852
C4 0.696 1.016 2.141
C5 0.941 -0.014 1.243
C6 0.214 -0.113 0.059
C7 0.514 -1.225 -0.924
C8 1.046 -0.649 -2.225
Cl9 1.578 -1.954 -3.316
C10 -0.750 -2.018 -1.186
O11 -1.606 -1.701 -1.967
O12 -0.826 -3.104 -0.401
C13 -0.774 0.834 -0.219
C14 -1.024 1.869 0.669
H15 1.257 1.090 3.061
H16 1.702 -0.750 1.468
H17 1.256 -1.893 -0.490
H18 0.274 -0.091 -2.745
H19 1.906 -0.013 -2.036
H20 -1.670 -3.533 -0.598
H21 -1.359 0.749 -1.124
H22 -1.788 2.602 0.456

Bonds of each atom but hydrogen, with their lengths:
N1: C2 1.159
C2: N1 1.159, C3 1.434
C3: C2 1.434, C4 1.395, C14 1.396
C4: C3 1.395, C5 1.388, H15 1.080
C5: C4 1.388, C6 1.393, H16 1.082
C6: C5 1.393, C7 1.514, C13 1.397
C7: C6 1.514, C8 1.519, C10 1.515, H17 1.089
C8: C7 1.519, Cl9 1.782, H18 1.085, H19 1.086
Cl9: C8 1.782
C10: C7 1.515, O11 1.201, O12 1.342
O11: C10 1.201
O12: C10 1.342, H20 0.967
C13: C6 1.397, C14 1.386, H21 1.081
C14: C3 1.396, C13 1.386, H22 1.080

Double bond: C10=O11
Triple bond: N1#C2
Aromatic bonds: C3:C4, C3:C14, C4:C5, C5:C6, C6:C13, C13:C14

SMILES: N#Cc1ccc([C@H](CCl)C(=O)O)cc1


atom x y z
C1 -1.560 1.022 2.190
C2 -1.308 0.959 0.711
O3 -2.055 1.446 -0.106
C4 -0.028 0.290 0.266
N5 0.982 0.422 1.130
C6 2.179 -0.058 0.794
C7 2.422 -0.714 -0.402
C8 1.367 -0.887 -1.284
C9 0.115 -0.379 -0.960
C10 -1.024 -0.617 -1.924
F11 -1.320 0.458 -2.647
F12 -0.696 -1.586 -2.795
F13 -2.129 -1.027 -1.302
H14 -1.497 0.026 2.627
H15 -2.540 1.453 2.359
H16 -0.789 1.623 2.666
H17 2.968 0.086 1.520
H18 3.406 -1.094 -0.630
H19 1.506 -1.421 -2.211

Bonds of each atom but hydrogen, with their lengths:
C1: C2 1.502, H14 1.089, H15 1.084, H16 1.087
C2: C1 1.502, O3 1.209, C4 1.511
O3: C2 1.209
C4: C2 1.511, N5 1.336, C9 1.404
N5: C4 1.336, C6 1.333
C6: N5 1.333, C7 1.386, H17 1.082
C7: C6 1.386, C8 1.386, H18 1.079
C8: C7 1.386, C9 1.389, H19 1.079
C9: C4 1.404, C8 1.389, C10 1.511
C10: C9 1.511, F11 1.329, F12 1.344, F13 1.333
F11: C10 1.329
F12: C10 1.344
F13: C10 1.333

Double bond: C2=O3
Aromatic bonds: C4:N5, C4:C9, N5:C6, C6:C7, C7:C8, C8:C9

SMILES: CC(=O)c1ncccc1C(F)(F)F


atom x y z
C1 0.668 -1.263 1.899
C2 -0.272 -1.511 0.758
O3 -0.440 -2.605 0.268
C4 -1.056 -0.327 0.186
O5 -1.847 -0.748 -0.879
C6 -0.123 0.781 -0.206
C7 0.055 1.197 -1.464
C8 0.998 2.287 -1.742
O9 1.238 2.712 -2.849
H10 0.879 -2.198 2.408
H11 1.601 -0.859 1.504
H12 0.259 -0.534 2.597
H13 -1.688 0.040 1.009
H14 -1.709 -1.704 -0.944
H15 0.423 1.266 0.597
H16 -0.482 0.754 -2.290
H17 1.499 2.714 -0.852

Bonds of each atom but hydrogen, with their lengths:
C1: C2 1.499, H10 1.085, H11 1.091, H12 1.089
C2: C1 1.499, O3 1.210, C4 1.531
O3: C2 1.210
C4: C2 1.531, O5 1.392, C6 1.501, H13 1.101
O5: C4 1.392, H14 0.968
C6: C4 1.501, C7 1.337, H15 1.085
C7: C6 1.337, C8 1.468, H16 1.080
C8: C7 1.468, O9 1.210, H17 1.107
O9: C8 1.210

Double bonds: C2=O3, C6=C7, C8=O9

SMILES: CC(=O)[C@H](O)/C=C/C=O


atom x y z
C1 -0.772 4.483 0.400
C2 -0.059 3.344 0.390
C3 1.416 3.337 0.660
C4 -0.725 2.080 0.113
C5 -0.116 0.877 0.077
C6 -0.815 -0.353 -0.199
C7 -0.212 -1.560 -0.232
C8 -0.963 -2.766 -0.511
C9 -0.546 -4.039 -0.582
C10 0.832 -4.570 -0.390
F11 1.753 -3.644 -0.110
F12 0.860 -5.464 0.611
F13 1.251 -5.217 -1.488
H14 -0.306 5.436 0.602
H15 -1.835 4.476 0.204
H16 1.650 2.719 1.527
H17 1.966 2.930 -0.189
H18 1.778 4.346 0.849
H19 -1.793 2.129 -0.076
H20 0.949 0.804 0.263
H21 -1.883 -0.288 -0.386
H22 0.850 -1.624 -0.045
H23 -2.022 -2.610 -0.687
H24 -1.258 -4.822 -0.804

Bonds of each atom but hydrogen, with their lengths:
C1: C2 1.344, H14 1.080, H15 1.081
C2: C1 1.344, C3 1.500, C4 1.455
C3: C2 1.500, H16 1.090, H17 1.090, H18 1.089
C4: C2 1.455, C5 1.349, H19 1.086
C5: C4 1.349, C6 1.441, H20 1.084
C6: C5 1.441, C7 1.350, H21 1.086
C7: C6 1.350, C8 1.448, H22 1.080
C8: C7 1.448, C9 1.341, H23 1.085
C9: C8 1.341, C10 1.489, H24 1.081
C10: C9 1.489, F11 1.336, F12 1.342, F13 1.342
F11: C10 1.336
F12: C10 1.342
F13: C10 1.342

Double bonds: C1=C2, C4=C5, C6=C7, C8=C9

SMILES: C=C(C)/C=C/C=C/C=C\C(F)(F)F


atom x y z
F1 -0.119 2.197 -1.019
C2 -0.739 1.018 -0.792
F3 -1.081 0.492 -1.993
C4 0.167 0.095 -0.080
C5 1.259 -0.131 0.587
C6 0.296 -1.244 0.508
Br7 -0.767 -1.707 2.082
H8 -1.652 1.205 -0.228
H9 2.182 0.218 1.009
H10 0.454 -2.141 -0.074

Bonds of each atom but hydrogen, with their lengths:
F1: C2 1.351
C2: F1 1.351, F3 1.355, C4 1.476, H8 1.089
F3: C2 1.355
C4: C2 1.476, C5 1.299, C6 1.468
C5: C4 1.299, C6 1.474, H9 1.073
C6: C4 1.468, C5 1.474, Br7 1.955, H10 1.081
Br7: C6 1.955

Double bond: C4=C5

SMILES: FC(F)C1=C[C@H]1Br


atom x y z
C1 -0.333 -0.659 3.192
C2 -1.243 -0.565 2.010
C3 -0.893 -0.295 0.742
C4 0.447 -0.005 0.271
C5 0.783 0.151 -1.022
S6 -0.311 -0.071 -2.367
C7 0.574 0.876 -3.617
H8 0.712 -0.519 2.929
H9 -0.599 0.089 3.941
H10 -0.430 -1.634 3.670
H11 -2.295 -0.740 2.209
H12 -1.677 -0.276 -0.007
H13 1.242 0.097 0.998
H14 1.806 0.380 -1.296
H15 1.591 0.507 -3.725
H16 0.045 0.731 -4.556
H17 0.582 1.934 -3.370

Bonds of each atom but hydrogen, with their lengths:
C1: C2 1.495, H8 1.087, H9 1.091, H10 1.090
C2: C1 1.495, C3 1.343, H11 1.085
C3: C2 1.343, C4 1.450, H12 1.084
C4: C3 1.450, C5 1.345, H13 1.082
C5: C4 1.345, S6 1.748, H14 1.084
S6: C5 1.748, C7 1.801
C7: S6 1.801, H15 1.087, H16 1.087, H17 1.086

Double bonds: C2=C3, C4=C5

SMILES: C/C=C\C=C/SC